## Electron affinities of radicals, computed (gas phase, 298.15 K, from a machine-learned potential, ±0.6 kcal/mol)

radical	anion	electron affinity (kcal/mol)
CCc1cc(-c2ccccc2)oc1C([NH])=O	CCc1cc(-c2ccccc2)oc1C([NH-])=O	72.6